# Calculated tautomers (isolated molecules, 298.15 K, ±1.5 kJ/mol)

| tautomer A | tautomer B | ΔH (A to B) (kJ/mol) | ΔG (A to B) (kJ/mol) |
| --- | --- | --- | --- |
| N=C(O)CC=NCN | NCN=CCC(N)=O | -54 | -54 |
| N=C(O)C=CNCN | NCN=CCC(N)=O | -43 | -45 |
| NCN=CC=C(N)O | NCN=CCC(N)=O | -26 | -30 |
| NCNC=CC(N)=O | NCN=CCC(N)=O | 20 | 19 |